Bond dissociation enthalpy by substituent, computed (isolated molecules, 298.15 K, ±0.02 eV):

substituent,molecule,product,bond dissociation enthalpy (eV)
vinyl,C=CCNC(=O)NCNC(C)=O,C=CCNC(=O)[N]CNC(C)=O + [H],4.602
aminomethyl,CC(=O)NCNC(=O)NCCN,CC(=O)NC[N]C(=O)NCCN + [H],4.604
chloro,CC(=O)NCNC(=O)NCCl,CC(=O)NC[N]C(=O)NCCl + [H],4.594
tert-butyl,CC(=O)NCNC(=O)NCC(C)(C)C,CC(=O)NC[N]C(=O)NCC(C)(C)C + [H],4.562
bromo,CC(=O)NCNC(=O)NCBr,CC(=O)NC[N]C(=O)NCBr + [H],4.594
methyl,CCNC(=O)NCNC(C)=O,CCNC(=O)[N]CNC(C)=O + [H],4.594
carboxy,CC(=O)NCNC(=O)NCC(=O)O,CC(=O)NC[N]C(=O)NCC(=O)O + [H],4.590
isopropyl,CC(=O)NCNC(=O)NCC(C)C,CC(=O)NC[N]C(=O)NCC(C)C + [H],4.546